## Electron affinities of radicals (computed, gas phase, 298.15 K, ±0.6 kcal/mol)

| radical | anion | electron affinity (kcal/mol) |
| --- | --- | --- |
| O=C(O)[CH]Nc1cccc(CO)c1 | O=C(O)[CH-]Nc1cccc(CO)c1 | 35.7 |
| O=C(O)C[N]c1cccc(CO)c1 | O=C(O)C[N-]c1cccc(CO)c1 | 64.6 |
| [O]Cc1cccc(NCC(=O)O)c1 | O=C(O)CNc1cccc(C[O-])c1 | 55.2 |
| O=C(O)[CH]Nc1cccc(Cc2ccccc2)c1 | O=C(O)[CH-]Nc1cccc(Cc2ccccc2)c1 | 34.2 |
| O=C(O)C[N]c1cccc(Cc2ccccc2)c1 | O=C(O)C[N-]c1cccc(Cc2ccccc2)c1 | 58.9 |
| O=C(O)[CH]Nc1cccc(Cl)c1 | O=C(O)[CH-]Nc1cccc(Cl)c1 | 38.2 |
| O=C(O)C[N]c1cccc(Cl)c1 | O=C(O)C[N-]c1cccc(Cl)c1 | 64.7 |
| O=C(O)[CH]Nc1cccc([N+](=O)[O-])c1 | O=C(O)[CH-]Nc1cccc([N+](=O)[O-])c1 | 43.6 |
| O=C(O)C[N]c1cccc([N+](=O)[O-])c1 | O=C(O)C[N-]c1cccc([N+](=O)[O-])c1 | 71.5 |